## Computed bond dissociation enthalpies of NCC=CC=CC=O (gas phase, 298.15 K, ±1.9 kJ/mol)

bond,radicals formed,bond dissociation enthalpy (kJ/mol)
C-N,[NH2] (amino radical) + [CH2]C=CC=CC=O,269.2
C-C,[CH2]N + [CH]=CC=CC=O,398.2
C-C,[CH]=CCN + [CH]=CC=O,498.2
C-C,[CH]=CC=CCN + [CH]=O (formyl radical),415.2
N-H,[NH]CC=CC=CC=O + [H] (hydrogen atom),419.1
C-H,N[CH]C=CC=CC=O + [H] (hydrogen atom),293.8
C-H,NC[C]=CC=CC=O + [H] (hydrogen atom),455.3
C-H,NCC=[C]C=CC=O + [H] (hydrogen atom),416.7
C-H,NCC=C[C]=CC=O + [H] (hydrogen atom),431.9
C-H,NCC=CC=[C]C=O + [H] (hydrogen atom),474.6
C-H,NCC=CC=C[C]=O + [H] (hydrogen atom),377.6